**Reaction thermochemistry, computed (gas phase, 298.15 K, machine-learned potential, ±0.6 kcal/mol)**

reaction: type; ΔH (kcal/mol); Gibbs energy of reaction (kcal/mol)
- CCCNC(=O)NCS + O (water) = CCCNC(=O)O + NCS: hydrolysis of the C(=O)-N bond; 3.4; 1.3